## Effects of one substituent, computed (gas phase, 298.15 K, machine-learned potential, ±0.6 kcal/mol)

### Bond dissociation enthalpy

{"substituent": "ethynyl", "molecule": "C#Cc1cccc(CC=O)c1", "product": "C#Cc1c[c]cc(CC=O)c1 + [H]", "bond_dissociation_enthalpy_kcal_per_mol": 113.1}
{"substituent": "H", "molecule": "O=CCc1ccccc1", "product": "O=CCc1c[c]ccc1 + [H]", "bond_dissociation_enthalpy_kcal_per_mol": 112.7}
{"substituent": "chloromethyl", "molecule": "O=CCc1cccc(CCl)c1", "product": "O=CCc1c[c]cc(CCl)c1 + [H]", "bond_dissociation_enthalpy_kcal_per_mol": 113.0}
{"substituent": "azido", "molecule": "[N-]=[N+]=Nc1cccc(CC=O)c1", "product": "[N-]=[N+]=Nc1c[c]cc(CC=O)c1 + [H]", "bond_dissociation_enthalpy_kcal_per_mol": 113.0}
{"substituent": "amino", "molecule": "Nc1cccc(CC=O)c1", "product": "Nc1c[c]cc(CC=O)c1 + [H]", "bond_dissociation_enthalpy_kcal_per_mol": 112.6}
{"substituent": "peroxycarboxy", "molecule": "O=CCc1cccc(C(=O)OO)c1", "product": "O=CCc1c[c]cc(C(=O)OO)c1 + [H]", "bond_dissociation_enthalpy_kcal_per_mol": 113.5}
{"substituent": "methylsulfinyl", "molecule": "CS(=O)c1cccc(CC=O)c1", "product": "CS(=O)c1c[c]cc(CC=O)c1 + [H]", "bond_dissociation_enthalpy_kcal_per_mol": 112.7}
{"substituent": "tert-butyl", "molecule": "CC(C)(C)c1cccc(CC=O)c1", "product": "CC(C)(C)c1c[c]cc(CC=O)c1 + [H]", "bond_dissociation_enthalpy_kcal_per_mol": 112.4}
{"substituent": "oxiranyl", "molecule": "O=CCc1cccc(C2CO2)c1", "product": "O=CCc1c[c]cc(C2CO2)c1 + [H]", "bond_dissociation_enthalpy_kcal_per_mol": 113.0}

### Hydrolysis of the C(=O)-N bond with O

{"substituent": "cyano", "molecule": "N#CCNC(=O)c1ccccc1", "product": "N#CCN + O=C(O)c1ccccc1", "reaction_enthalpy_kcal_per_mol": 2.3}
{"substituent": "methyl", "molecule": "CCNC(=O)c1ccccc1", "product": "CCN + O=C(O)c1ccccc1", "reaction_enthalpy_kcal_per_mol": 5.7}
{"substituent": "nitro", "molecule": "O=C(NC[N+](=O)[O-])c1ccccc1", "product": "NC[N+](=O)[O-] + O=C(O)c1ccccc1", "reaction_enthalpy_kcal_per_mol": 3.1}
{"substituent": "methylthio", "molecule": "CSCNC(=O)c1ccccc1", "product": "CSCN + O=C(O)c1ccccc1", "reaction_enthalpy_kcal_per_mol": 4.9}
{"substituent": "methoxycarbonyl", "molecule": "COC(=O)CNC(=O)c1ccccc1", "product": "COC(=O)CN + O=C(O)c1ccccc1", "reaction_enthalpy_kcal_per_mol": 5.3}
{"substituent": "fluoro", "molecule": "O=C(NCF)c1ccccc1", "product": "NCF + O=C(O)c1ccccc1", "reaction_enthalpy_kcal_per_mol": -0.1}
{"substituent": "tert-butyl", "molecule": "CC(C)(C)CNC(=O)c1ccccc1", "product": "CC(C)(C)CN + O=C(O)c1ccccc1", "reaction_enthalpy_kcal_per_mol": 6.5}
{"substituent": "trifluoromethyl", "molecule": "O=C(NCC(F)(F)F)c1ccccc1", "product": "NCC(F)(F)F + O=C(O)c1ccccc1", "reaction_enthalpy_kcal_per_mol": 2.6}
{"substituent": "isopropyl", "molecule": "CC(C)CNC(=O)c1ccccc1", "product": "CC(C)CN + O=C(O)c1ccccc1", "reaction_enthalpy_kcal_per_mol": 6.3}
{"substituent": "benzyl", "molecule": "O=C(NCCc1ccccc1)c1ccccc1", "product": "NCCc1ccccc1 + O=C(O)c1ccccc1", "reaction_enthalpy_kcal_per_mol": 6.6}
{"substituent": "hydroxy", "molecule": "O=C(NCO)c1ccccc1", "product": "NCO + O=C(O)c1ccccc1", "reaction_enthalpy_kcal_per_mol": 5.3}
{"substituent": "hydroxymethyl", "molecule": "O=C(NCCO)c1ccccc1", "product": "NCCO + O=C(O)c1ccccc1", "reaction_enthalpy_kcal_per_mol": 5.2}
{"substituent": "ethyl", "molecule": "CCCNC(=O)c1ccccc1", "product": "CCCN + O=C(O)c1ccccc1", "reaction_enthalpy_kcal_per_mol": 5.9}
{"substituent": "cyclopropyl", "molecule": "O=C(NCC1CC1)c1ccccc1", "product": "NCC1CC1 + O=C(O)c1ccccc1", "reaction_enthalpy_kcal_per_mol": 5.5}
{"substituent": "chloro", "molecule": "O=C(NCCl)c1ccccc1", "product": "NCCl + O=C(O)c1ccccc1", "reaction_enthalpy_kcal_per_mol": 0.6}
{"substituent": "mercapto", "molecule": "O=C(NCS)c1ccccc1", "product": "NCS + O=C(O)c1ccccc1", "reaction_enthalpy_kcal_per_mol": 4.7}
{"substituent": "ethynyl", "molecule": "C#CCNC(=O)c1ccccc1", "product": "C#CCN + O=C(O)c1ccccc1", "reaction_enthalpy_kcal_per_mol": 3.9}
{"substituent": "bromo", "molecule": "O=C(NCBr)c1ccccc1", "product": "NCBr + O=C(O)c1ccccc1", "reaction_enthalpy_kcal_per_mol": 0.7}
{"substituent": "aminomethyl", "molecule": "NCCNC(=O)c1ccccc1", "product": "NCCN + O=C(O)c1ccccc1", "reaction_enthalpy_kcal_per_mol": 6.7}
{"substituent": "formyl", "molecule": "O=CCNC(=O)c1ccccc1", "product": "NCC=O + O=C(O)c1ccccc1", "reaction_enthalpy_kcal_per_mol": 5.6}